# Calculated bond lengths and angles (isolated molecules, atoms numbered as in the SMILES, hydrogens last)

## C#C[C@@H]1C=C[C@H](CCO)C=C1

bond: length (Å)
- C1#C2: 1.206
- C2-C3: 1.471
- C3-C4: 1.507
- C4=C5: 1.333
- C5-C6: 1.499
- C6-C7: 1.542
- C7-C8: 1.522
- C8-O9: 1.419
- C6-C10: 1.499
- C10=C11: 1.331
- C11-C3: 1.507

angle: value (degrees)
- C1-C2-C3: 177.4
- C2-C3-C4: 109.6
- C2-C3-C11: 110.2
- C4-C3-C11: 112.2
- C3-C4-C5: 123.2
- C4-C5-C6: 124.2
- C5-C6-C7: 112.4
- C5-C6-C10: 111.8
- C7-C6-C10: 111.0
- C6-C7-C8: 115.0
- C7-C8-O9: 113.3
- C6-C10-C11: 124.4
- C10-C11-C3: 123.2

## C#C[C@@H]1C=C[C@H](CN)C=C1

bond: length (Å)
- C1#C2: 1.206
- C2-C3: 1.470
- C3-C4: 1.507
- C4=C5: 1.332
- C5-C6: 1.497
- C6-C7: 1.550
- C7-N8: 1.452
- C6-C9: 1.497
- C9=C10: 1.332
- C10-C3: 1.507

angle: value (degrees)
- C1-C2-C3: 178.9
- C2-C3-C4: 110.5
- C2-C3-C10: 110.4
- C4-C3-C10: 112.3
- C3-C4-C5: 123.0
- C4-C5-C6: 123.8
- C5-C6-C7: 110.1
- C5-C6-C9: 111.9
- C7-C6-C9: 110.1
- C6-C7-N8: 115.7
- C6-C9-C10: 123.8
- C9-C10-C3: 123.0

## C#C[C@@H]1C=C[C@@H](CN)C=C1

bond: length (Å)
- C1#C2: 1.205
- C2-C3: 1.469
- C3-C4: 1.507
- C4=C5: 1.332
- C5-C6: 1.496
- C6-C7: 1.547
- C7-N8: 1.453
- C6-C9: 1.496
- C9=C10: 1.332
- C10-C3: 1.507

angle: value (degrees)
- C1-C2-C3: 179.6
- C2-C3-C4: 110.6
- C2-C3-C10: 110.6
- C4-C3-C10: 112.3
- C3-C4-C5: 123.3
- C4-C5-C6: 124.2
- C5-C6-C7: 110.5
- C5-C6-C9: 111.9
- C7-C6-C9: 110.6
- C6-C7-N8: 115.8
- C6-C9-C10: 124.3
- C9-C10-C3: 123.3

## C#C[C@@H]1C=C[C@H](OC)C=C1

bond: length (Å)
- C1#C2: 1.205
- C2-C3: 1.470
- C3-C4: 1.505
- C4=C5: 1.331
- C5-C6: 1.499
- C6-O7: 1.428
- O7-C8: 1.416
- C6-C9: 1.499
- C9=C10: 1.331
- C10-C3: 1.505

angle: value (degrees)
- C1-C2-C3: 179.4
- C2-C3-C4: 110.5
- C2-C3-C10: 110.5
- C4-C3-C10: 112.7
- C3-C4-C5: 123.3
- C4-C5-C6: 124.0
- C5-C6-O7: 111.4
- C5-C6-C9: 112.5
- O7-C6-C9: 111.5
- C6-O7-C8: 113.8
- C6-C9-C10: 124.0
- C9-C10-C3: 123.3

## C#C[C@@H]1C=C[C@H](S)C=C1

bond: length (Å)
- C1#C2: 1.205
- C2-C3: 1.470
- C3-C4: 1.505
- C4=C5: 1.332
- C5-C6: 1.493
- C6-S7: 1.836
- C6-C8: 1.493
- C8=C9: 1.332
- C9-C3: 1.505

angle: value (degrees)
- C1-C2-C3: 179.2
- C2-C3-C4: 110.5
- C2-C3-C9: 110.4
- C4-C3-C9: 112.5
- C3-C4-C5: 123.5
- C4-C5-C6: 123.4
- C5-C6-S7: 110.4
- C5-C6-C8: 113.3
- S7-C6-C8: 110.5
- C6-C8-C9: 123.4
- C8-C9-C3: 123.5

## C#C[C@@H]1C=C[C@@H](S)C=C1

bond: length (Å)
- C1#C2: 1.205
- C2-C3: 1.470
- C3-C4: 1.505
- C4=C5: 1.332
- C5-C6: 1.493
- C6-S7: 1.835
- C6-C8: 1.493
- C8=C9: 1.332
- C9-C3: 1.505

angle: value (degrees)
- C1-C2-C3: 179.6
- C2-C3-C4: 110.5
- C2-C3-C9: 110.6
- C4-C3-C9: 112.5
- C3-C4-C5: 123.6
- C4-C5-C6: 123.5
- C5-C6-S7: 110.8
- C5-C6-C8: 113.3
- S7-C6-C8: 110.8
- C6-C8-C9: 123.5
- C8-C9-C3: 123.6